## Calculated proton affinities (gas phase, 298.15 K, ±0.02 eV)

### CC(C)(C)C1CCCC1(Cl)CSc1ncco1

ion formed                        atom  proton affinity (eV)
CC(C)(C)C1CCCC1(Cl)CSc1[nH+]cco1  N     9.619
CC(C)(C)C1CCCC1(Cl)C[SH+]c1ncco1  S     8.414

### CC(C)(C)C1CCCN1

ion formed            atom  proton affinity (eV)
CC(C)(C)C1CCC[NH2+]1  N     10.043